Computed tautomers (gas phase, 298.15 K, machine-learned potential, ±0.02 eV)

tautomer A           tautomer B             ΔH (A to B) (eV)  ΔG (A to B) (eV)  B at equilibrium (%)
CC(C)C1CC(C#N)OC1=O  CC(C)C1=C(O)OC(C#N)C1  1.017             0.980             <1